Electron affinities of radicals (calculated, isolated molecules, 298.15 K, ±0.6 kcal/mol)

radical	anion	electron affinity (kcal/mol)
O=S(=O)([C]1Cc2ccncc21)c1cnccn1	O=S(=O)(c1cnccn1)[C-]1Cc2ccncc21	63.0